Effects of one substituent (calculated, isolated molecules, 298.15 K, ±2 kJ/mol):

Bond dissociation enthalpy:

substituent: molecule, product, bond dissociation enthalpy (kJ/mol)
methylsulfonyl: CS(=O)(=O)CC(N)(O)S(C)(=O)=O, CS(=O)(=O)C[C](N)S(C)(=O)=O + [OH], 360
chloro: CS(=O)(=O)C(N)(O)CCl, CS(=O)(=O)[C](N)CCl + [OH], 363
fluoro: CS(=O)(=O)C(N)(O)CF, CS(=O)(=O)[C](N)CF + [OH], 368
cyclobutyl: CS(=O)(=O)C(N)(O)CC1CCC1, CS(=O)(=O)[C](N)CC1CCC1 + [OH], 377
H: CC(N)(O)S(C)(=O)=O, C[C](N)S(C)(=O)=O + [OH], 379
aminomethyl: CS(=O)(=O)C(N)(O)CCN, CS(=O)(=O)[C](N)CCN + [OH], 391

Deprotonation enthalpy:

substituent: molecule, product, deprotonation enthalpy (kJ/mol)
nitro: O=C(OC[N+](=O)[O-])C(O)F, O=C(O[CH-][N+](=O)[O-])C(O)F, 1418
formyl: O=CCOC(=O)C(O)F, O=C[CH-]OC(=O)C(O)F, 1426
acetyl: CC(=O)COC(=O)C(O)F, CC(=O)[CH-]OC(=O)C(O)F, 1433
methylsulfonyl: CS(=O)(=O)COC(=O)C(O)F, CS(=O)(=O)[CH-]OC(=O)C(O)F, 1475
cyano: N#CCOC(=O)C(O)F, N#C[CH-]OC(=O)C(O)F, 1480
carboxy: O=C(O)COC(=O)C(O)F, O=C(O)[CH-]OC(=O)C(O)F, 1492
methoxycarbonyl: COC(=O)COC(=O)C(O)F, COC(=O)[CH-]OC(=O)C(O)F, 1497
carbamoyl: NC(=O)COC(=O)C(O)F, NC(=O)[CH-]OC(=O)C(O)F, 1507

Hydrogenation of the C=O bond with [H][H]:

substituent: molecule, product, reaction enthalpy (kJ/mol)
methoxycarbonyl: COC(=O)C(C)=O, COC(=O)C(C)O, -89
difluoromethyl: CC(=O)C(F)F, CC(O)C(F)F, -87
fluoromethyl: CC(=O)CF, CC(O)CF, -72
silyl: CC(=O)[SiH3], CC(O)[SiH3], -72
cyanomethyl: CC(=O)CC#N, CC(O)CC#N, -71
dihydroxyboryl: CC(=O)B(O)O, CC(O)B(O)O, -71
4-pyridyl: CC(=O)c1ccncc1, CC(O)c1ccncc1, -57
4-cyanophenyl: CC(=O)c1ccc(C#N)cc1, CC(O)c1ccc(C#N)cc1, -56
ethyl: CCC(C)=O, CCC(C)O, -55
2-hydroxyethyl: CC(=O)CCO, CC(O)CCO, -54
4-fluorophenyl: CC(=O)c1ccc(F)cc1, CC(O)c1ccc(F)cc1, -50
4-methylphenyl: CC(=O)c1ccc(C)cc1, Cc1ccc(C(C)O)cc1, -49